**Geometry and vibrations, calculated (isolated molecules, Å, at the energy minimum)**

NCOC(=O)Cc1ccccc1, C9H11NO2

Vibrational wavenumbers, cm⁻¹: 16, 21, 66, 76, 148, 181, 240, 305, 388, 390, 410, 457, 480, 530, 628, 640, 707, 735, 782, 802, 858, 863, 922, 930, 935, 970, 981, 988, 1006, 1019, 1050, 1099, 1153, 1174, 1198, 1200, 1225, 1261, 1296, 1322, 1340, 1366, 1389, 1425, 1483, 1490, 1518, 1533, 1634, 1653, 1680, 1784, 3080, 3096, 3142, 3156, 3176, 3179, 3189, 3198, 3209, 3537, 3627
Zero-point energy: 119.1 kcal/mol
Entropy at 298.15 K (vibrations below 60 cm^-1 counted as 60): 444.4 J/(mol K)
Rotational constants (GHz): 1.677, 0.526, 0.463

23
NCOC(=O)Cc1ccccc1 C9H11NO2
N -3.91 -0.45 0.04
C -3.03 0.64 0.21
O -1.79 0.20 0.85
C -0.87 1.16 1.01
O -1.05 2.32 0.71
C 0.42 0.60 1.55
C 1.24 0.04 0.42
C 1.95 0.89 -0.42
C 2.68 0.38 -1.49
C 2.71 -0.99 -1.73
C 2.00 -1.85 -0.90
C 1.27 -1.33 0.17
H -4.18 -0.86 0.92
H -3.51 -1.17 -0.54
H -2.76 1.07 -0.75
H -3.48 1.40 0.84
H 0.95 1.42 2.04
H 0.20 -0.17 2.28
H 1.93 1.96 -0.24
H 3.23 1.06 -2.14
H 3.28 -1.38 -2.56
H 2.02 -2.91 -1.08
H 0.71 -2.00 0.82

NCOC(=O)Cc1ccco1, C7H9NO3

Vibrational wavenumbers, cm⁻¹: 23, 49, 58, 77, 151, 179, 283, 323, 378, 387, 453, 580, 610, 634, 690, 747, 782, 814, 826, 877, 900, 920, 935, 941, 966, 976, 1030, 1106, 1176, 1190, 1199, 1244, 1261, 1273, 1312, 1335, 1390, 1422, 1428, 1459, 1518, 1552, 1650, 1681, 1788, 3072, 3096, 3126, 3156, 3258, 3269, 3294, 3536, 3626
Zero-point energy: 100.1 kcal/mol
Entropy at 298.15 K (vibrations below 60 cm^-1 counted as 60): 432.5 J/(mol K)
Rotational constants (GHz): 1.807, 0.705, 0.587

20
NCOC(=O)Cc1ccco1 C7H9NO3
N 3.27 -0.50 -0.30
C 2.58 0.70 -0.02
O 1.20 0.42 0.36
C 0.46 1.51 0.62
O 0.88 2.64 0.58
C -0.96 1.14 1.00
C -1.52 0.01 0.23
C -1.96 -1.23 0.57
C -2.37 -1.86 -0.66
C -2.14 -0.95 -1.63
O -1.63 0.20 -1.11
H 2.84 -1.00 -1.07
H 3.30 -1.11 0.50
H 2.56 1.35 -0.89
H 3.05 1.23 0.80
H -1.56 2.04 0.89
H -0.95 0.87 2.06
H -1.99 -1.64 1.56
H -2.77 -2.85 -0.79
H -2.29 -0.96 -2.70